## Weakest bonds of unstable molecules, calculated (isolated molecules, 298.15 K, ±2 kJ/mol)

| molecule | weakest bond | bond dissociation enthalpy (kJ/mol) |
| --- | --- | --- |
| OOCCc1ccc(Cl)cc1 | O-O | 185.9 |